## Calculated conformers (gas phase, atoms numbered as in the SMILES, hydrogens last, from a machine-learned potential, ±0.004 eV)

### C#Cc1ccc2ccc(C(C)C)cc2n1

conformer	shape	ΔE (eV)
1	C8-C9-C10-C11 -62°	0.000
2	C8-C9-C10-C11 118°	0.019

### C#Cc1ccc2ccc(C(C)C)nc2c1

conformer	shape	ΔE (eV)
1	C8-C9-C10-C11 119°	0.000
2	C8-C9-C10-C11 -62°	0.016